**Calculated reaction thermochemistry (gas phase, 298.15 K, ±0.03 eV)**

reaction	ΔH (eV)
C#Cc1ccc(CN)cn1 + ClCl (chlorine) ⇌ C#Cc1cc(Cl)c(CN)cn1 + Cl (hydrogen chloride)	-1.277
C#Cc1ccc(CO)cn1 + ClCl (chlorine) ⇌ C#Cc1ncc(CO)cc1Cl + Cl (hydrogen chloride)	-1.190
C#Cc1ccc(Cc2ccccc2)nc1 + C (methane) ⇌ C#C (acetylene) + Cc1ccc(Cc2ccccc2)nc1	0.331
C#Cc1ccc(Cl)cn1 + ClCl (chlorine) ⇌ C#Cc1ccc(Cl)c(Cl)n1 + Cl (hydrogen chloride)	-1.232
C#Cc1ccc(Cl)nc1 + ClCl (chlorine) ⇌ C#Cc1ccc(Cl)nc1Cl + Cl (hydrogen chloride)	-1.251
C#Cc1ccc(F)nc1 + O[N+](=O)[O-] (nitric acid) ⇌ C#Cc1cnc(F)c([N+](=O)[O-])c1 + O (water)	-0.902
C#Cc1ccc(N(C)C)cn1 + O[N+](=O)[O-] (nitric acid) ⇌ C#Cc1cc([N+](=O)[O-])c(N(C)C)cn1 + O (water)	-1.005
C#Cc1ccc(NC(C)=O)nc1 + O (water) ⇌ C#Cc1ccc(N)nc1 + CC(=O)O (acetic acid)	0.056